Geometry (calculated, gas phase, Å, at the energy minimum):

36
C13H20N2O
C -0.2458 0.0432 -1.0423
H -1.0755 1.1791 1.7135
H -2.2924 -0.8622 2.4383
C -0.7369 -0.3707 3.8673
H 1.2422 -1.2044 3.8034
C -1.0542 -0.1049 0.0348
C 0.7820 -0.2203 3.9305
H -0.8201 -1.8013 2.2465
H -1.5755 -0.8904 -4.0911
H 0.3187 -2.3578 -3.4721
N -2.2398 -0.7518 -1.7293
C -0.6905 0.1872 1.4432
C -1.2046 -0.8047 2.4806
H 0.9539 1.7313 3.0191
O -2.2555 -0.5834 -0.3437
N 1.0955 0.4541 -0.9609
H -1.3544 1.5828 -3.9982
H 1.2131 -0.7731 1.3060
H 1.3599 1.0427 -1.7364
H 1.0816 0.1435 4.9141
C -0.7084 -0.4510 -3.5960
H -0.2956 0.8951 -5.2367
H 2.4552 1.2231 0.4196
H -1.2032 0.5882 4.1124
C 1.3762 1.1027 0.3262
C -0.4850 0.9492 -4.1650
C 0.8454 0.2466 1.4706
C 1.3125 0.7119 2.8420
H -1.0728 -1.0857 4.6190
C 0.5056 -1.3472 -3.8312
H 2.4034 0.7461 2.8754
H 0.7389 -1.3961 -4.8944
C -1.0476 -0.3871 -2.1404
H 0.3793 1.4315 -3.7043
H 1.3813 -0.9639 -3.3063
H 0.9132 2.0974 0.3856
SMILES: CC(C)c1noc2c1NC[C@H]1CCCC[C@H]21

36
C13H20N2O
H 2.2584 -1.5146 3.5317
H -1.5897 1.5225 -1.1775
H 0.3654 -0.2218 4.4603
H -1.9547 -0.5998 3.6559
H 0.6591 -0.9467 -3.6737
C -0.1989 -1.1031 -1.1080
H -1.6427 2.6744 -3.3627
H 1.4248 1.9361 -1.2629
C 0.6056 0.0496 -3.2299
C -0.7371 2.1569 -3.0446
H 1.4653 0.6083 -3.6107
H -0.4769 -2.0021 0.7277
H 1.7567 -0.3975 -1.4796
H -0.1109 -2.0359 -1.6647
H -0.7322 3.0448 -1.0638
C -0.7017 2.0571 -1.5251
C 0.3576 0.1128 2.4038
H -1.5471 0.1939 -3.3792
H -1.2369 -0.7570 -1.1852
N 0.5659 1.3916 2.6143
C 0.3009 -0.1648 1.0057
C 0.4992 1.0404 0.4206
H 1.1364 -2.6009 4.3599
H -1.4236 -2.0103 2.7381
H 1.1543 -2.5163 2.5951
C 1.2522 -1.9298 3.5092
H 0.1109 2.7545 -3.3929
C 0.7432 -0.0587 -1.7120
O 0.6634 1.9939 1.3594
C -0.6647 0.7697 -3.6721
C 0.2036 -0.8205 3.5627
N 0.1705 -1.3650 0.2882
C -1.2116 -1.3943 3.6142
H -0.6845 0.8413 -4.7604
H -1.3309 -2.0266 4.4936
C 0.5506 1.3178 -1.0355
SMILES: CC(C)c1noc2c1NC[C@H]1CCCC[C@@H]21

30
C14H15N
H -1.9784 -1.6197 -2.9056
H 2.2410 -3.8238 -1.8828
C 1.3094 -3.3110 -2.0848
C 0.9338 2.8032 3.2190
C -0.6914 -0.3472 -0.8124
C 0.6992 1.0603 1.4660
C -0.2444 -0.0959 1.6389
C -0.5810 -3.1929 -3.3395
H 1.6653 0.7874 1.9040
H -1.5386 -1.5363 0.8452
C 0.2081 2.2780 2.2299
H -1.6606 -0.0335 -1.2169
H -1.1732 -3.6075 -4.1454
C 0.9455 -2.2029 -1.3335
H -1.3728 3.7161 2.4106
H -0.4238 -0.4208 2.6573
H 1.6104 2.1903 -0.1970
C -1.0331 -2.0762 -2.6429
H 1.8869 2.3774 3.5028
H 0.4986 1.0755 -2.0121
C -0.8701 -0.7098 0.6354
N 0.5693 -3.8143 -3.0791
C -0.2582 -1.5600 -1.6120
H -1.1011 3.1290 0.7621
C -1.1169 2.8431 1.8147
H 1.5886 -1.8435 -0.5411
H -1.9057 2.0979 1.9284
H 0.5913 3.6704 3.7669
C 0.2898 0.7776 -0.9915
C 0.9121 1.3893 0.0155
SMILES: C=C(C)[C@@H]1C=C[C@@H](c2ccncc2)C=C1

23
C10H10O3
H 2.8260 2.2092 -2.4487
C -0.1089 1.7591 -0.8151
H 2.0943 0.4215 1.3734
C 2.6112 1.2895 -0.5204
O -2.0186 -1.0227 2.1732
H 3.6694 1.1061 -0.3997
C 0.7747 2.1435 -1.8172
O -1.1304 -3.5011 -1.0146
H -0.1241 0.6905 2.3854
H -1.1696 1.9405 -0.9317
C -0.8806 -1.4942 0.1552
C 0.3561 1.1353 0.3416
C -0.6044 0.6879 1.4050
H -2.3450 -1.9272 1.9624
H -1.4491 1.3761 1.4772
H 0.4001 2.6266 -2.7086
O -2.2928 -3.2561 0.8786
C 1.7236 0.9054 0.4789
C -1.1758 -0.6837 1.2007
H -1.6035 -4.3406 -0.9602
H -0.1922 -1.1786 -0.6094
C -1.4982 -2.7952 0.0661
C 2.1377 1.9084 -1.6719
SMILES: O=C(O)/C=C(\O)Cc1ccccc1

23
C8H12O3
C 0.9392 0.7686 0.8929
C -0.7585 -0.9500 0.0040
H -0.3868 2.2307 -2.1686
H -1.5229 1.0314 -0.3973
H -2.5232 -0.2793 -0.9920
C -0.8635 0.1813 -2.2408
H 1.0268 -0.3203 2.9937
H 1.3942 -2.6870 0.4058
O -0.8792 1.7991 2.0626
H -1.2648 -1.0095 0.9701
C 0.0330 1.0169 2.0841
H 0.0886 1.3453 -3.7204
H 1.1923 -0.5563 -0.7651
C 0.7194 -0.5912 0.2235
O 0.2959 0.2931 3.1815
C 1.3858 -1.7253 0.9452
O 1.8869 -1.6527 2.0473
H -0.8207 -0.7239 -2.8398
C -0.3544 1.3091 -2.7357
H 0.7371 1.5580 0.1746
C -1.4898 0.0581 -0.8878
H -0.8157 -1.9446 -0.4471
H 1.9803 0.8489 1.2093
SMILES: C=CCC[C@H](C=O)CC(=O)O

14
C4H6N4
C 0.7350 -0.4449 0.6919
H 1.6952 -0.2626 0.2358
N 0.7858 1.0761 -1.7012
H 0.9048 1.9710 -1.2451
H -0.7117 -0.3218 -2.0383
N -1.6323 -0.3540 0.6118
C -0.4425 -0.1233 0.0416
C -0.4929 0.4820 -1.3339
H -1.3456 1.1643 -1.3615
H 0.8168 1.2492 -2.6955
C 0.5823 -1.0058 1.9429
N -1.7040 -0.9030 1.8108
H 1.4259 -1.2977 2.5526
N -0.6171 -1.2293 2.4882
SMILES: NCc1ccnnn1